# Calculated deprotonation enthalpies (isolated molecules, 298.15 K, ±0.6 kcal/mol)

## O=[N+]([O-])c1ccc2ccc(S)cc2n1

{"ion_formed": "O=[N+]([O-])c1ccc2ccc([S-])cc2n1", "atom": "S", "deprotonation_enthalpy_kcal_per_mol": 324.5}

## O=[N+]([O-])c1ccc2ccc(S)nc2c1

{"ion_formed": "O=[N+]([O-])c1ccc2ccc([S-])nc2c1", "atom": "S", "deprotonation_enthalpy_kcal_per_mol": 326.1}